# Enthalpies of homolysis (computed, isolated molecules, 298.15 K, from a machine-learned potential, ±1.9 kJ/mol)

## COCC(C)C#N

| bond | radicals formed | enthalpy of homolysis (kJ/mol) |
| --- | --- | --- |
| C-O | [CH3] + CC(C#N)C[O] | 352 |
| C-O | C[O] + [CH2]C(C)C#N | 365 |
| C-C | [CH2]OC + C[CH]C#N | 328 |
| C-C | COC[CH]C#N + [CH3] | 350 |
| C-C | C[CH]COC + [C]#N | 502 |
| C-H | [CH2]OCC(C)C#N + [H] | 406 |
| C-H | CO[CH]C(C)C#N + [H] | 402 |
| C-H | COC[C](C)C#N + [H] | 381 |
| C-H | [CH2]C(C#N)COC + [H] | 432 |

## COCCC(N)C#N

| bond | radicals formed | enthalpy of homolysis (kJ/mol) |
| --- | --- | --- |
| C-O | [CH3] + N#CC(N)CC[O] | 353 |
| C-O | C[O] + [CH2]CC(N)C#N | 363 |
| C-C | [CH2]OC + [CH2]C(N)C#N | 374 |
| C-C | [CH2]COC + N#C[CH]N | 318 |
| C-N | COCC[CH]C#N + [NH2] | 329 |
| C-C | COCC[CH]N + [C]#N | 469 |
| C-H | [CH2]OCCC(N)C#N + [H] | 405 |
| C-H | CO[CH]CC(N)C#N + [H] | 398 |
| C-H | COC[CH]C(N)C#N + [H] | 427 |
| C-H | COCC[C](N)C#N + [H] | 342 |
| N-H | COCCC([NH])C#N + [H] | 428 |

## CP(C)CCC#N

| bond | radicals formed | enthalpy of homolysis (kJ/mol) |
| --- | --- | --- |
| C-P | [CH3] + C[P]CCC#N | 311 |
| C-P | C[P]C + [CH2]CC#N | 308 |
| C-C | [CH2]P(C)C + [CH2]C#N | 325 |
| C-C | [CH2]CP(C)C + [C]#N | 498 |
| C-H | [CH2]P(C)CCC#N + [H] | 408 |
| C-H | CP(C)[CH]CC#N + [H] | 404 |
| C-H | CP(C)C[CH]C#N + [H] | 379 |

## N#CC(Br)C[N+](=O)[O-]

| bond | radicals formed | enthalpy of homolysis (kJ/mol) |
| --- | --- | --- |
| C-C | [C]#N + O=[N+]([O-])C[CH]Br | 464 |
| C-Br | N#C[CH]C[N+](=O)[O-] + [Br] | 241 |
| C-C | N#C[CH]Br + [CH2][N+](=O)[O-] | 325 |
| C-H | N#C[C](Br)C[N+](=O)[O-] + [H] | 379 |
| C-H | N#CC(Br)[CH][N+](=O)[O-] + [H] | 409 |
| C-N | [CH2]C(Br)C#N + O=[N+][O-] | 232 |

## N#CC(CBr)C(F)F

| bond | radicals formed | enthalpy of homolysis (kJ/mol) |
| --- | --- | --- |
| C-C | [C]#N + FC(F)[CH]CBr | 474 |
| C-C | N#C[CH]C(F)F + [CH2]Br | 343 |
| C-Br | [CH2]C(C#N)C(F)F + [Br] | 290 |
| C-C | N#C[CH]CBr + F[CH]F | 346 |
| C-F | N#CC([CH]F)CBr + [F] | 504 |
| C-H | N#C[C](CBr)C(F)F + [H] | 386 |
| C-H | N#CC([CH]Br)C(F)F + [H] | 418 |
| C-H | N#CC(CBr)[C](F)F + [H] | 430 |

## N#CC(CBr)C(N)=O

| bond | radicals formed | enthalpy of homolysis (kJ/mol) |
| --- | --- | --- |
| C-C | [C]#N + NC(=O)[CH]CBr | 462 |
| C-C | N#C[CH]C(N)=O + [CH2]Br | 328 |
| C-Br | [CH2]C(C#N)C(N)=O + [Br] | 294 |
| C-C | N#C[CH]CBr + N[C]=O | 324 |
| C-N | N#CC([C]=O)CBr + [NH2] | 434 |
| C-H | N#C[C](CBr)C(N)=O + [H] | 364 |
| C-H | N#CC([CH]Br)C(N)=O + [H] | 421 |
| N-H | N#CC(CBr)C([NH])=O + [H] | 485 |